**Proton affinities (computed, isolated molecules, 298.15 K, from a machine-learned potential, ±0.02 eV)**

C=CCNC(=O)CCC

ion formed: atom; proton affinity (eV)
C=CCNC(=[OH+])CCC: O; 9.417

C=CCNC(=O)CCl

C=CCNC(=[OH+])CCl: O; 9.009